## Electron affinities of radicals, calculated (isolated molecules, 298.15 K, from a machine-learned potential, ±0.02 eV)

radical	anion	electron affinity (eV)
C[Si](C)(C)C1=NC=N[N]1	C[Si](C)(C)c1ncn[n-]1	3.479